Conformers (computed, isolated molecules, atoms numbered as in the SMILES, hydrogens last, ±0.1 kcal/mol):

CN(C)[C@@H]1CNCNC[C@@H](NC(=O)[C@@]23CCCC[C@@H]2CSCC3)C1

conformer: shape, relative energy (kcal/mol)
- 1: C1-N2-C4-C5 -156°; C9-C10-N11-C12 62°; C10-N11-C12-O13 -6°; N11-C12-C14-C15 29°, 0.00
- 2: C1-N2-C4-C5 65°; C9-C10-N11-C12 -139°; C10-N11-C12-O13 4°; N11-C12-C14-C15 -132°, 0.54
- 3: C1-N2-C4-C5 54°; C9-C10-N11-C12 61°; C10-N11-C12-O13 -15°; N11-C12-C14-C15 38°, 0.86
- 4: C1-N2-C4-C5 -53°; C9-C10-N11-C12 -74°; C10-N11-C12-O13 -5°; N11-C12-C14-C15 44°, 1.20
- 5: C1-N2-C4-C5 -74°; C9-C10-N11-C12 -158°; C10-N11-C12-O13 6°; N11-C12-C14-C15 -152°, 1.72

CN(C)[C@@H]1CNCNC[C@@H](NC(=O)[C@@]23CCCC[C@H]2CSCC3)C1

- 1: C1-N2-C4-C5 57°; C9-C10-N11-C12 -74°; C10-N11-C12-O13 1°; N11-C12-C14-C15 -133°; C12 on C14 axial; C23 on C14 equatorial; C20 on C19 equatorial; C12 on C14 axial; C15 on C14 equatorial; C18 on C19 equatorial, 0.00
- 2: C1-N2-C4-C5 -155°; C9-C10-N11-C12 61°; C10-N11-C12-O13 -3°; N11-C12-C14-C15 61°; C12 on C14 axial; C23 on C14 equatorial; C20 on C19 equatorial; C12 on C14 axial; C15 on C14 equatorial; C18 on C19 equatorial, 1.30
- 3: C1-N2-C4-C5 78°; C9-C10-N11-C12 59°; C10-N11-C12-O13 1°; N11-C12-C14-C15 70°; C12 on C14 axial; C23 on C14 equatorial; C20 on C19 equatorial; C12 on C14 axial; C15 on C14 equatorial; C18 on C19 equatorial, 3.16
- 4: C1-N2-C4-C5 -57°; C9-C10-N11-C12 -147°; C10-N11-C12-O13 8°; N11-C12-C14-C15 64°; C12 on C14 axial; C23 on C14 equatorial; C20 on C19 equatorial; C12 on C14 axial; C15 on C14 equatorial; C18 on C19 equatorial, 3.34
- 5: C1-N2-C4-C5 -155°; C9-C10-N11-C12 -157°; C10-N11-C12-O13 7°; N11-C12-C14-C15 60°; C12 on C14 axial; C23 on C14 equatorial; C20 on C19 equatorial; C12 on C14 axial; C15 on C14 equatorial; C18 on C19 equatorial, 4.88

CN(C)[C@@H]1CNCNC[C@@H](NC(=O)[C@]23CCCC[C@H]2CSCC3)C1

- 1: C1-N2-C4-C5 76°; C9-C10-N11-C12 -153°; C10-N11-C12-O13 9°; N11-C12-C14-C15 156°; C12 on C14 axial; C23 on C14 equatorial; C20 on C19 axial; C12 on C14 equatorial; C15 on C14 axial; C18 on C19 equatorial, 0.00
- 2: C1-N2-C4-C5 74°; C9-C10-N11-C12 -157°; C10-N11-C12-O13 7°; N11-C12-C14-C15 83°; C12 on C14 equatorial; C23 on C14 axial; C20 on C19 equatorial; C12 on C14 axial; C15 on C14 equatorial; C18 on C19 axial, 0.48
- 3: C1-N2-C4-C5 64°; C9-C10-N11-C12 -159°; C10-N11-C12-O13 7°; N11-C12-C14-C15 82°; C12 on C14 equatorial; C23 on C14 axial; C20 on C19 equatorial; C12 on C14 axial; C15 on C14 equatorial; C18 on C19 axial, 1.80
- 4: C1-N2-C4-C5 -178°; C9-C10-N11-C12 -157°; C10-N11-C12-O13 8°; N11-C12-C14-C15 150°, 2.70
- 5: C1-N2-C4-C5 -178°; C9-C10-N11-C12 -160°; C10-N11-C12-O13 12°; N11-C12-C14-C15 -41°, 3.85

CN(C)[C@@H]1CNCNC[C@H](NC(=O)[C@@]23CCCC[C@@H]2CSCC3)C1

- 1: C1-N2-C4-C5 -72°; C9-C10-N11-C12 81°; C10-N11-C12-O13 -1°; N11-C12-C14-C15 27°, 0.00
- 2: C1-N2-C4-C5 72°; C9-C10-N11-C12 74°; C10-N11-C12-O13 5°; N11-C12-C14-C15 -153°, 0.86
- 3: C1-N2-C4-C5 -162°; C9-C10-N11-C12 157°; C10-N11-C12-O13 -10°; N11-C12-C14-C15 -140°, 1.11
- 4: C1-N2-C4-C5 79°; C9-C10-N11-C12 155°; C10-N11-C12-O13 -9°; N11-C12-C14-C15 56°, 1.89
- 5: C1-N2-C4-C5 -160°; C9-C10-N11-C12 -52°; C10-N11-C12-O13 7°; N11-C12-C14-C15 -156°, 2.80

C#C/C=C/n1nnc(/C(=C\OC)[N+](=O)[O-])n1

- 1: C3-C4-N5-N6 178°; N7-C8-C9-C10 65°; C9-C10-O11-C12 -177°; C8-C9-N13-O14 4°, 0.00
- 2: C3-C4-N5-N6 178°; N7-C8-C9-C10 78°; C9-C10-O11-C12 1°; C8-C9-N13-O14 -177°, 0.02
- 3: C3-C4-N5-N6 180°; N7-C8-C9-C10 99°; C9-C10-O11-C12 178°; C8-C9-N13-O14 -4°, 0.11
- 4: C3-C4-N5-N6 0°; N7-C8-C9-C10 -78°; C9-C10-O11-C12 0°; C8-C9-N13-O14 177°, 0.75

C#C/C=C\n1nnc(/C(=C/OC)[N+](=O)[O-])n1

- 1: C3-C4-N5-N6 176°; N7-C8-C9-C10 10°; C9-C10-O11-C12 179°; C8-C9-N13-O14 -131°, 0.00
- 2: C3-C4-N5-N6 -180°; N7-C8-C9-C10 1°; C9-C10-O11-C12 1°; C8-C9-N13-O14 -91°, 0.82
- 3: C3-C4-N5-N6 4°; N7-C8-C9-C10 -13°; C9-C10-O11-C12 -178°; C8-C9-N13-O14 134°, 0.87
- 4: C3-C4-N5-N6 -180°; N7-C8-C9-C10 -180°; C9-C10-O11-C12 0°; C8-C9-N13-O14 89°, 1.95